## Calculated conformers of O=S(=O)(N[C@H]1CC[C@@H]2CCC[C@H]2CNC1)c1ncc[nH]1 (isolated molecules, atoms numbered as in the SMILES, hydrogens last, from a machine-learned potential, ±0.4 kJ/mol)

conformer	shape	relative energy (kJ/mol)
1	O1-S2-N4-C5 179°; S2-N4-C5-C6 109°; O1-S2-C16-N17 174°	0.00
2	O1-S2-N4-C5 -54°; S2-N4-C5-C6 98°; O1-S2-C16-N17 161°	0.08
3	O1-S2-N4-C5 171°; S2-N4-C5-C6 63°; O1-S2-C16-N17 64°	5.40
4	O1-S2-N4-C5 -34°; S2-N4-C5-C6 135°; O1-S2-C16-N17 57°	8.37
5	O1-S2-N4-C5 -50°; S2-N4-C5-C6 -74°; O1-S2-C16-N17 -176°	8.83